# Vibrations (computed, isolated molecules, harmonic)

## S[C@]12CCC[C@]1(O[C@@H]1CO[C@H]3CCCCC[C@H]3C1)CNCC2, C18H31NO2S

Frequencies (harmonic, cm-1): 28, 38, 48, 100, 109, 123, 148, 169, 175, 179, 200, 219, 242, 248, 261, 292, 312, 317, 328, 333, 352, 366, 377, 395, 408, 450, 457, 481, 510, 518, 525, 556, 598, 640, 667, 684, 712, 730, 763, 787, 795, 801, 837, 850, 856, 866, 888, 890, 910, 912, 924, 928, 947, 948, 980, 985, 999, 1006, 1022, 1026, 1045, 1069, 1075, 1081, 1085, 1101, 1111, 1119, 1135, 1140, 1151, 1162, 1168, 1175, 1178, 1195, 1201, 1215, 1223, 1230, 1234, 1249, 1258, 1262, 1286, 1289, 1299, 1303, 1307, 1315, 1331, 1337, 1341, 1349, 1350, 1361, 1369, 1371, 1378, 1379, 1388, 1392, 1394, 1395, 1401, 1411, 1418, 1425, 1477, 1482, 1484, 1488, 1490, 1492, 1493, 1496, 1499, 1508, 1509, 1515, 1515, 1516, 2712, 2954, 2982, 3009, 3021, 3022, 3026, 3028, 3034, 3036, 3045, 3046, 3051, 3053, 3059, 3060, 3068, 3068, 3074, 3075, 3077, 3083, 3091, 3096, 3098, 3099, 3101, 3102, 3116, 3124, 3526
Zero-point energy: 299.6 kcal/mol
Entropy at 298.15 K (vibrations below 60 cm^-1 counted as 60): 602.0 J/(mol K)
Rotational constants (GHz): 0.631, 0.135, 0.124

## S[C@]12CCC[C@]1(O[C@@H]1CO[C@H]3CCCCC[C@@H]3C1)CNCC2, C18H31NO2S

Frequencies (harmonic, cm-1): 28, 39, 42, 87, 107, 131, 137, 159, 169, 191, 206, 222, 243, 275, 285, 301, 305, 330, 333, 354, 370, 378, 392, 400, 408, 450, 461, 473, 477, 503, 522, 540, 560, 600, 628, 640, 696, 753, 782, 795, 806, 807, 837, 851, 864, 876, 882, 893, 900, 909, 919, 937, 944, 958, 986, 987, 1008, 1019, 1033, 1038, 1055, 1078, 1086, 1095, 1107, 1112, 1118, 1127, 1133, 1141, 1144, 1163, 1170, 1172, 1174, 1188, 1208, 1213, 1216, 1227, 1232, 1251, 1255, 1258, 1275, 1291, 1294, 1304, 1306, 1309, 1317, 1332, 1334, 1346, 1351, 1353, 1356, 1368, 1375, 1385, 1389, 1395, 1396, 1402, 1407, 1415, 1418, 1424, 1472, 1480, 1482, 1489, 1490, 1492, 1492, 1495, 1501, 1504, 1507, 1511, 1514, 1524, 2726, 2946, 2959, 2976, 2986, 3008, 3011, 3013, 3015, 3020, 3028, 3033, 3036, 3056, 3057, 3061, 3063, 3067, 3069, 3070, 3071, 3077, 3078, 3081, 3091, 3105, 3112, 3119, 3130, 3133, 3545
Zero-point energy: 299.3 kcal/mol
Entropy at 298.15 K (vibrations below 60 cm^-1 counted as 60): 602.1 J/(mol K)
Rotational constants (GHz): 0.637, 0.130, 0.117

## S[C@]12CCCC[C@H](Oc3ccncc3)[C@H]1ONC2, C13H18N2O2S

Frequencies (harmonic, cm-1): 32, 49, 61, 69, 148, 157, 195, 203, 223, 252, 259, 282, 315, 338, 348, 369, 381, 396, 425, 473, 513, 534, 548, 586, 666, 672, 679, 739, 745, 790, 827, 841, 844, 853, 875, 884, 901, 914, 921, 968, 972, 982, 1003, 1006, 1027, 1032, 1048, 1072, 1076, 1089, 1101, 1111, 1135, 1153, 1176, 1211, 1231, 1240, 1258, 1267, 1292, 1298, 1307, 1311, 1341, 1352, 1363, 1366, 1380, 1393, 1400, 1410, 1424, 1436, 1449, 1476, 1481, 1486, 1493, 1501, 1504, 1532, 1620, 1638, 2686, 3003, 3032, 3038, 3039, 3043, 3055, 3070, 3077, 3081, 3087, 3101, 3124, 3173, 3177, 3210, 3222, 3404
Zero-point energy: 189.2 kcal/mol
Entropy at 298.15 K (vibrations below 60 cm^-1 counted as 60): 524.7 J/(mol K)
Rotational constants (GHz): 0.629, 0.288, 0.260

## S[C@]12CCCC[C@H](Oc3ccncc3)[C@@H]1ONC2, C13H18N2O2S

Frequencies (harmonic, cm-1): 26, 52, 58, 96, 150, 165, 178, 182, 216, 240, 273, 319, 323, 330, 362, 377, 397, 414, 448, 467, 516, 540, 542, 565, 657, 671, 690, 723, 744, 772, 814, 823, 851, 861, 869, 884, 895, 927, 951, 969, 977, 995, 1001, 1007, 1020, 1052, 1065, 1074, 1085, 1090, 1105, 1110, 1118, 1142, 1166, 1207, 1231, 1236, 1250, 1267, 1281, 1288, 1319, 1325, 1328, 1345, 1358, 1362, 1383, 1387, 1391, 1400, 1413, 1426, 1450, 1467, 1482, 1486, 1492, 1499, 1502, 1533, 1620, 1640, 2674, 3009, 3014, 3032, 3036, 3040, 3046, 3050, 3060, 3077, 3084, 3099, 3127, 3168, 3176, 3212, 3223, 3409
Zero-point energy: 189.1 kcal/mol
Entropy at 298.15 K (vibrations below 60 cm^-1 counted as 60): 522.1 J/(mol K)
Rotational constants (GHz): 0.717, 0.255, 0.227

## S[C@]12CCCC[C@@H](Oc3ccncc3)[C@H]1ONC2, C13H18N2O2S

Frequencies (harmonic, cm-1): 29, 45, 56, 92, 144, 164, 183, 189, 214, 242, 262, 294, 298, 337, 362, 384, 395, 398, 431, 473, 514, 539, 545, 622, 665, 680, 687, 744, 774, 797, 819, 828, 847, 850, 872, 878, 899, 922, 944, 956, 971, 979, 1000, 1002, 1008, 1022, 1060, 1062, 1076, 1079, 1095, 1110, 1131, 1146, 1163, 1209, 1230, 1238, 1247, 1266, 1294, 1295, 1304, 1311, 1329, 1340, 1357, 1363, 1376, 1392, 1396, 1405, 1408, 1424, 1449, 1472, 1481, 1488, 1494, 1495, 1501, 1533, 1622, 1639, 2690, 3024, 3032, 3036, 3038, 3040, 3053, 3069, 3070, 3076, 3085, 3089, 3130, 3172, 3177, 3206, 3229, 3439
Zero-point energy: 189.1 kcal/mol
Entropy at 298.15 K (vibrations below 60 cm^-1 counted as 60): 523.2 J/(mol K)
Rotational constants (GHz): 0.811, 0.242, 0.220

## S[C@]12CCCC[C@@H](Oc3ccncc3)[C@@H]1ONC2, C13H18N2O2S

Frequencies (harmonic, cm-1): 28, 47, 57, 79, 128, 149, 170, 184, 193, 224, 266, 298, 306, 326, 344, 371, 398, 410, 420, 476, 541, 550, 566, 583, 604, 662, 671, 710, 746, 797, 811, 828, 846, 853, 860, 877, 890, 920, 952, 968, 970, 995, 1001, 1006, 1024, 1044, 1066, 1070, 1076, 1098, 1111, 1118, 1124, 1152, 1190, 1203, 1215, 1236, 1246, 1253, 1267, 1297, 1316, 1317, 1328, 1332, 1347, 1364, 1365, 1385, 1395, 1400, 1402, 1415, 1439, 1450, 1482, 1485, 1499, 1500, 1504, 1533, 1618, 1641, 2681, 2988, 2999, 3019, 3027, 3031, 3048, 3072, 3077, 3079, 3082, 3096, 3120, 3169, 3175, 3213, 3222, 3491
Zero-point energy: 188.7 kcal/mol
Entropy at 298.15 K (vibrations below 60 cm^-1 counted as 60): 530.0 J/(mol K)
Rotational constants (GHz): 0.763, 0.223, 0.205